**Calculated proton affinities (gas phase, 298.15 K, ±1.9 kJ/mol)**

**CSCC(=O)CSC**

ion formed,atom,proton affinity (kJ/mol)
CSCC(=[OH+])CSC,O,857
CSCC(=O)C[SH+]C,S,851

**CNS(=O)(=O)CCN**

ion formed,atom,proton affinity (kJ/mol)
CNS(=O)(=O)CC[NH3+],N,928

**PCCCl**

ion formed,atom,proton affinity (kJ/mol)
[PH3+]CCCl,P,846

**CC(=O)C(O)C(=O)OCCN**

ion formed,atom,proton affinity (kJ/mol)
CC(=O)C(O)C(=O)OCC[NH3+],N,952
CC(=[OH+])C(O)C(=O)OCCN,O,866

**N#Cc1cnccc1CO**

ion formed,atom,proton affinity (kJ/mol)
N#Cc1c[nH+]ccc1CO,N,899
[NH+]#Cc1cnccc1CO,N,792
N#Cc1cnccc1C[OH2+],O,764

**O=C=CCC=O**

ion formed,atom,proton affinity (kJ/mol)
O=C=CCC=[OH+],O,794

**CC(=O)Oc1cc(CO)on1**

ion formed,atom,proton affinity (kJ/mol)
CC(=O)Oc1cc(CO)o[nH+]1,N,899
CC(=[OH+])Oc1cc(CO)on1,O,849
CC(=O)Oc1cc(C[OH2+])on1,O,759

**O=C1C=CC=CC1F**

ion formed,atom,proton affinity (kJ/mol)
[OH+]=C1C=CC=CC1F,O,843

**CC(=O)Nc1cnc(C2CC2)cn1**

ion formed,atom,proton affinity (kJ/mol)
CC(=O)Nc1c[nH+]c(C2CC2)cn1,N,929
CC(=[OH+])Nc1cnc(C2CC2)cn1,O,922

**Nc1nc2ccc([N+](=O)[O-])cc2[nH]1**

ion formed,atom,proton affinity (kJ/mol)
Nc1[nH]c2cc([N+](=O)[O-])ccc2[nH+]1,N,928
[NH3+]c1nc2ccc([N+](=O)[O-])cc2[nH]1,N,794

**OC1CN1**

ion formed,atom,proton affinity (kJ/mol)
OC1C[NH2+]1,N,904
[OH2+]C1CN1,O,765